# Calculated tautomers (isolated molecules, 298.15 K, machine-learned potential, ±1.7 kJ/mol)

| tautomer A | tautomer B | ΔH (A to B) (kJ/mol) | ΔG (A to B) (kJ/mol) |
| --- | --- | --- | --- |
| C=CC(O)C=CN | C=CC(O)CC=N | -17.9 | -15.6 |
| CCC=CC(=O)CC#N | CC=CCC(O)=CC#N | 16.6 | 17.3 |
| CCC=CC(=O)CC#N | CC=CC=C(O)CC#N | 25.7 | 25.2 |
| CCC=CC(=O)CC#N | CCC=CC(O)=CC#N | 7.1 | 9.9 |
| CCC=CC(=O)CC#N | CC=CCC(=O)CC#N | 3.2 | 2.9 |
| CCCC(=O)OCOC | CCC=C(O)OCOC | 103.7 | 101.5 |
| C#CCC(CO)C(N)=O | C#CCC(CO)C(=N)O | 53.4 | 54.8 |
| C#CCC(CO)C(N)=O | C#CCC(CO)=C(N)O | 96.5 | 95.2 |
| CN(C)COC(=O)CO | CN(C)COC(O)C=O | 78.4 | 78.6 |
| CN(C)COC(=O)CO | CN(C)COC(O)=CO | 113.0 | 117.1 |
| COCNC(=O)NCS | COCN=C(O)NCS | 58.2 | 60.3 |
| COCNC(=O)NCS | COCNC(O)=NCS | 69.0 | 69.4 |
| CCC(=O)OCC(C)=O | C=C(O)COC(O)=CC | 158.0 | 159.8 |
| CCC(=O)OCC(C)=O | C=C(O)COC(=O)CC | 40.4 | 44.6 |
| CCC(=O)OCC(C)=O | CC=C(O)OCC(C)=O | 108.1 | 109.7 |
| CCC(=O)OCC(C)=O | CC=C(O)OC=C(C)O | 153.4 | 153.6 |
| C=C(C)O | CC(C)=O (acetone) | -47.4 | -50.6 |
| N#CCCC(=O)O | N#CCC=C(O)O | 104.0 | 105.4 |
| CC(C)C=C[N+](=O)[O-] | CC(C)C=C=[N+]([O-])O | 157.1 | 155.0 |
| NCCC(C=O)C=O | NCCC(C=O)=CO | -33.5 | -26.3 |
| O=CC(O)CO | OC=C(O)CO | 25.8 | 25.1 |
| O=CC(O)CO | O=C(CO)CO | -10.6 | -12.1 |